# Vibrations, calculated (isolated molecules, harmonic)

## COC(=O)c1cc(Cl)[nH]n1, C5H5ClN2O2

Vibrational wavenumbers, cm⁻¹: 51, 100, 120, 157, 182, 262, 312, 342, 348, 514, 540, 550, 644, 684, 793, 822, 840, 969, 1007, 1021, 1107, 1186, 1188, 1220, 1250, 1305, 1418, 1466, 1476, 1497, 1508, 1519, 1570, 1780, 3067, 3148, 3184, 3296, 3665
Zero-point energy: 65.9 kcal/mol
Entropy at 298.15 K (vibrations below 60 cm^-1 counted as 60): 402.5 J/(mol K)
Rotational constants (GHz): 4.303, 0.519, 0.465

## NC(=O)[C@@H]1CC[C@H](c2ccccc2)C1=O, C12H13NO2

Vibrational wavenumbers, cm⁻¹: 24, 32, 50, 91, 116, 190, 210, 267, 306, 318, 408, 409, 431, 459, 493, 521, 573, 589, 616, 629, 642, 673, 708, 714, 770, 772, 854, 857, 887, 915, 927, 963, 985, 988, 1005, 1019, 1050, 1069, 1077, 1100, 1133, 1144, 1161, 1174, 1199, 1202, 1212, 1256, 1276, 1300, 1307, 1335, 1345, 1353, 1366, 1379, 1486, 1488, 1507, 1536, 1634, 1634, 1655, 1770, 1784, 3015, 3056, 3062, 3083, 3122, 3140, 3163, 3172, 3187, 3196, 3208, 3562, 3705
Zero-point energy: 144.4 kcal/mol
Entropy at 298.15 K (vibrations below 60 cm^-1 counted as 60): 472.9 J/(mol K)
Rotational constants (GHz): 1.231, 0.376, 0.353